**Computed conformers (gas phase, atoms numbered as in the SMILES, hydrogens last, ±0.4 kJ/mol)**

c1ccc(CCc2ncnc3cnccc23)cc1

conformer: shape, relative energy (kJ/mol)
- 1: C3-C4-C5-C6 -84°; C4-C5-C6-C7 -65°; C5-C6-C7-N8 -83°, 0.00
- 2: C3-C4-C5-C6 96°; C4-C5-C6-C7 -179°; C5-C6-C7-N8 -93°, 6.38
- 3: C3-C4-C5-C6 -77°; C4-C5-C6-C7 -56°; C5-C6-C7-N8 103°, 6.74
- 4: C3-C4-C5-C6 -89°; C4-C5-C6-C7 -180°; C5-C6-C7-N8 0°, 7.02
- 5: C3-C4-C5-C6 108°; C4-C5-C6-C7 -69°; C5-C6-C7-N8 -27°, 7.63

N#Cc1ccc(/C=N/COC(F)(F)F)cc1

- 1: C5-C6-C7-N8 179°; C7-N8-C9-O10 -2°; N8-C9-O10-C11 104°; C9-O10-C11-F12 66°, 0.00
- 2: C5-C6-C7-N8 0°; C7-N8-C9-O10 -2°; N8-C9-O10-C11 163°; C9-O10-C11-F12 176°, 1.86
- 3: C5-C6-C7-N8 -180°; C7-N8-C9-O10 -133°; N8-C9-O10-C11 88°; C9-O10-C11-F12 -58°, 10.67
- 4: C5-C6-C7-N8 -1°; C7-N8-C9-O10 -134°; N8-C9-O10-C11 92°; C9-O10-C11-F12 -175°, 10.67

C[C@H](O)[C@H](O)CC1CCC1

- 1: C1-C2-O3-H15 167°; C1-C2-C4-O5 63°; C2-C4-O5-H17 42°; C2-C4-C6-C7 -171°; C4-C6-C7-C8 69°; hydrogen bond O5-H···O3 2.24 Å, 0.00
- 2: C1-C2-O3-H15 45°; C1-C2-C4-O5 63°; C2-C4-O5-H17 49°; C2-C4-C6-C7 -169°; C4-C6-C7-C8 -71°; hydrogen bond O5-H···O3 2.22 Å, 0.73
- 3: C1-C2-O3-H15 -168°; C1-C2-C4-O5 178°; C2-C4-O5-H17 70°; C2-C4-C6-C7 -178°; C4-C6-C7-C8 170°; hydrogen bond O3-H···O5 2.26 Å, 1.26
- 4: C1-C2-O3-H15 -83°; C1-C2-C4-O5 70°; C2-C4-O5-H17 -83°; C2-C4-C6-C7 -59°; C4-C6-C7-C8 -168°; hydrogen bond O3-H···O5 2.19 Å, 3.21
- 5: C1-C2-O3-H15 71°; C1-C2-C4-O5 -177°; C2-C4-O5-H17 -50°; C2-C4-C6-C7 178°; C4-C6-C7-C8 178°; hydrogen bond O5-H···O3 2.24 Å, 5.28

COC(=O)[C@H]1CCC[C@H]1C(=O)N=[N+]=[N-]

- 1: C1-O2-C3-O4 0°; O2-C3-C5-C6 81°; C8-C9-C10-O11 -19°; C9-C10-N12-N13 180°, 0.00
- 2: C1-O2-C3-O4 1°; O2-C3-C5-C6 33°; C8-C9-C10-O11 89°; C9-C10-N12-N13 178°, 0.66
- 3: C1-O2-C3-O4 -4°; O2-C3-C5-C6 -165°; C8-C9-C10-O11 92°; C9-C10-N12-N13 176°, 1.77
- 4: C1-O2-C3-O4 -7°; O2-C3-C5-C6 177°; C8-C9-C10-O11 51°; C9-C10-N12-N13 -178°, 4.76
- 5: C1-O2-C3-O4 -2°; O2-C3-C5-C6 -160°; C8-C9-C10-O11 -92°; C9-C10-N12-N13 -180°, 5.81

O=C[C@]1(C(=O)O)CCC[C@]2(Nc3cc[nH]n3)OCC[C@H]12

- 1: O1-C2-C3-C4 124°; C2-C3-C4-O5 -112°; C3-C4-O6-H22 -179°; C9-C10-N11-C12 -167°; C10-N11-C12-C13 163°; C2 on C3 equatorial; C4 on C3 axial; N11 on C10 axial; O17 on C10 equatorial; C19 on C20 axial, 0.00
- 2: O1-C2-C3-C4 134°; C2-C3-C4-O5 -25°; C3-C4-O6-H22 -3°; C9-C10-N11-C12 -48°; C10-N11-C12-C13 -68°; C2 on C3 equatorial; C4 on C3 axial; N11 on C10 axial; O17 on C10 equatorial; C19 on C20 axial, 0.55
- 3: O1-C2-C3-C4 127°; C2-C3-C4-O5 -111°; C3-C4-O6-H22 176°; C9-C10-N11-C12 -175°; C10-N11-C12-C13 15°; C2 on C3 equatorial; C4 on C3 axial; N11 on C10 axial; O17 on C10 equatorial; C19 on C20 axial, 0.73
- 4: O1-C2-C3-C4 -26°; C2-C3-C4-O5 -163°; C3-C4-O6-H22 -5°; C9-C10-N11-C12 -52°; C10-N11-C12-C13 -50°; C2 on C3 axial; C4 on C3 equatorial; N11 on C10 equatorial; O17 on C10 axial; C19 on C20 equatorial; hydrogen bond O6-H···O1 1.70 Å, 2.02
- 5: O1-C2-C3-C4 105°; C2-C3-C4-O5 166°; C3-C4-O6-H22 -177°; C9-C10-N11-C12 -53°; C10-N11-C12-C13 -48°; C2 on C3 axial; C4 on C3 equatorial; N11 on C10 equatorial; O17 on C10 axial; C19 on C20 equatorial, 4.91